Computed reaction enthalpies from bond strengths (gas phase, 298.15 K, bond dissociation enthalpies in kJ/mol, from a machine-learned potential, ±1.9 kJ/mol):

C#CC1COO1 + CCl (chloromethane) -> CC#CC1COO1 + Cl (hydrogen chloride): ΔH -53.6 kJ/mol
  broken: C-H in C#CC1COO1 560.0, C-Cl in CCl (chloromethane) 349.7
  formed: C-C in CC#CC1COO1 532.2, H-Cl in Cl (hydrogen chloride) 431.1